Computed forces (±0.009 eV/Å), one bond to hydrogen stretched or pressed. Atoms in the order of the SMILES, hydrogens last

molecule,bond,relaxed length (Å),length (Å),"force on H, away from its neighbour (eV/Å)",energy above the relaxed shape (eV)
O=C([SiH3])CC1CC1,C7–H17,1.079,1.295,-4.165,0.551
O/C=C\P,P4–H9,1.410,1.241,5.503,0.403